Reaction thermochemistry (calculated, gas phase, 298.15 K, ±0.5 kcal/mol)

reaction,type,ΔH (kcal/mol)
O=C(CCl)NCF + ClCl ⇌ O=C(CCl)NC(F)Cl + Cl,chlorination of a saturated carbon,-28.6
O=C(CCl)NCF + O ⇌ NCF + O=C(O)CCl,hydrolysis of the C(=O)-N bond,4.3
O=C(CCl)NCF + ClCl ⇌ O=C(NCF)C(Cl)Cl + Cl,chlorination of a saturated carbon,-23.0
O=C(CCl)NCF + O ⇌ O=C(CO)NCF + Cl,exchange of chlorine for hydroxyl,3.7